# Enthalpies of homolysis, calculated (isolated molecules, 298.15 K, some bonds left out, ±0.5 kcal/mol)

## ON=Cc1conc1O

| bond | radicals formed | enthalpy of homolysis (kcal/mol) |
| --- | --- | --- |
| N-O | [OH] (hydroxyl radical) + [N]=Cc1conc1O | 65.4 |
| C-C | [CH]=NO + Oc1[c]con1 | 122.4 |
| C-O | ON=Cc1[c]noc1 + [OH] (hydroxyl radical) | 118.2 |
| O-H | [O]N=Cc1conc1O + [H] (hydrogen atom) | 84.8 |
| C-H | ON=[C]c1conc1O + [H] (hydrogen atom) | 106.5 |
| C-H | ON=Cc1[c]onc1O + [H] (hydrogen atom) | 118.0 |
| O-H | [O]c1nocc1C=NO + [H] (hydrogen atom) | 93.2 |

## ON=Cc1cscn1

| bond | radicals formed | enthalpy of homolysis (kcal/mol) |
| --- | --- | --- |
| N-O | [OH] (hydroxyl radical) + [N]=Cc1cscn1 | 63.5 |
| C-C | [CH]=NO + [c]1cscn1 | 114.6 |
| O-H | [O]N=Cc1cscn1 + [H] (hydrogen atom) | 82.6 |
| C-H | ON=Cc1[c]scn1 + [H] (hydrogen atom) | 118.8 |
| C-H | ON=Cc1cs[c]n1 + [H] (hydrogen atom) | 111.9 |